# Computed reaction energies (gas phase, 298.15 K, from a machine-learned potential, ±0.03 eV)

reaction: type, heat of reaction (eV), ΔG (eV)
Nc1ccc(F)cc1 + ClCl → Nc1ccc(F)cc1Cl + Cl: chlorination of the aromatic ring, -1.294, -1.266
Nc1ccc(F)cc1 + O[N+](=O)[O-] → Nc1ccc(F)cc1[N+](=O)[O-] + O: nitration of the aromatic ring with nitric acid, -1.342, -1.271
CCC(=O)OCN(C)C + O → CCC(=O)O + CN(C)CO: hydrolysis of the C(=O)-O bond, 0.166, 0.110
CCC(=O)OCN(C)C + C → CC + CC(=O)OCN(C)C: exchange of groups with methane, 0.121, 0.069
NCC=CC(=O)CS + [H][H] → NCC=CC(O)CS: hydrogenation of the C=O bond, -0.609, -0.211
NCC=CC(=O)CS + [H][H] → NCCCC(=O)CS: hydrogenation of the C=C bond, -1.230, -0.806